Calculated bond dissociation enthalpies of NC=Cc1ccco1 (gas phase, 298.15 K, machine-learned potential, ±1.9 kJ/mol):

| bond | radicals formed | bond dissociation enthalpy (kJ/mol) |
| --- | --- | --- |
| N-H | [NH]C=Cc1ccco1 + [H] | 344 |
| C-N | [NH2] + [CH]=Cc1ccco1 | 443 |
| C-H | NC=[C]c1ccco1 + [H] | 447 |
| C-H | N[C]=Cc1ccco1 + [H] | 456 |
| C-H | NC=Cc1[c]cco1 + [H] | 500 |
| C-H | NC=Cc1c[c]co1 + [H] | 501 |
| C-H | NC=Cc1cc[c]o1 + [H] | 502 |
| C-C | [CH]=CN + [c]1ccco1 | 544 |